## Computed electron affinities of radicals (isolated molecules, 298.15 K, ±0.019 eV)

| radical | anion | electron affinity (eV) |
| --- | --- | --- |
| [NH]CC(N)CN | [NH-]CC(N)CN | 1.110 |
| [NH]C(CN)CN | [NH-]C(CN)CN | 1.275 |
| [NH]CC(N)Cc1ccccc1 | [NH-]CC(N)Cc1ccccc1 | 1.104 |
| [NH]C(CN)Cc1ccccc1 | [NH-]C(CN)Cc1ccccc1 | 1.302 |
| NCC([O])CC=O | NCC([O-])CC=O | 2.634 |
| NCC(O)[CH]C=O | NCC(O)[CH-]C=O | 2.353 |